Computed positions (Å) and forces (eV/Å, ±0.009), one bond to hydrogen stretched or pressed. Atoms in the order of the SMILES, hydrogens last

| molecule | bond | relaxed length (Å) | length (Å) | force on H, away from its neighbour (eV/Å) | energy above the relaxed shape (eV) |
| --- | --- | --- | --- | --- | --- |
| FC(F)(F)c1ccc(/N=C\C=C/Br)cc1 | C14–H21 | 1.081 | 0.994 | 3.972 | 0.160 |
| ClC/N=C/C=C/Oc1ccccc1 | C11–H21 | 1.079 | 0.949 | 6.801 | 0.391 |
| COC(=O)CSCC(C)=O | C5–H15 | 1.086 | 1.195 | -2.718 | 0.165 |
| CC(=O)[C@@H](O)CBr | C6–H14 | 1.084 | 1.193 | -2.723 | 0.164 |
| C=CC/C(=C/O)C1CC1 | C3–H14 | 1.093 | 0.962 | 6.203 | 0.355 |
| N[C@@H](Cl)CCCl | C4–H11 | 1.090 | 1.309 | -3.940 | 0.527 |

# FC(F)(F)c1ccc(/N=C\C=C/Br)cc1

Positions:
F1 3.537 1.234 -2.264
C2 2.996 0.016 -2.130
F3 3.037 -0.573 -3.329
F4 3.818 -0.682 -1.329
C5 1.606 0.080 -1.580
C6 0.668 -0.884 -1.938
C7 -0.609 -0.842 -1.400
C8 -0.948 0.148 -0.477
N9 -2.267 0.201 0.009
C10 -2.501 0.055 1.258
C11 -1.526 -0.270 2.295
C12 -1.793 -0.321 3.604
Br13 -3.465 0.063 4.369
C14 -0.006 1.118 -0.127
C15 1.266 1.083 -0.678
H16 0.931 -1.655 -2.648
H17 -1.355 -1.568 -1.690
H18 -3.535 0.152 1.573
H19 -0.514 -0.506 1.991
H20 -1.052 -0.587 4.340
H21 -0.262 1.839 0.507
H22 1.993 1.838 -0.414

Forces:
F1 -0.007 -0.020 0.010
C2 0.015 0.024 -0.021
F3 -0.001 -0.011 -0.013
F4 -0.003 -0.001 0.010
C5 -0.004 0.025 0.034
C6 0.021 0.013 0.003
C7 -0.045 -0.010 0.000
C8 0.050 -0.066 -0.058
N9 0.012 0.011 -0.003
C10 0.002 -0.008 0.010
C11 0.004 0.004 0.029
C12 -0.016 0.000 -0.043
Br13 0.004 0.002 0.002
C14 0.960 -2.778 -2.434
C15 0.025 -0.071 -0.066
H16 0.004 -0.004 -0.002
H17 0.007 0.003 0.002
H18 -0.010 0.006 0.006
H19 -0.003 0.003 -0.005
H20 0.012 -0.007 0.007
H21 -1.011 2.888 2.532
H22 -0.017 -0.002 0.002

# ClC/N=C/C=C/Oc1ccccc1

Positions:
Cl1 -4.066 -3.525 -1.288
C2 -3.088 -2.446 -2.331
N3 -2.351 -1.523 -1.520
C4 -1.080 -1.659 -1.549
C5 -0.204 -0.797 -0.788
C6 1.123 -0.980 -0.868
O7 2.088 -0.281 -0.231
C8 1.663 0.711 0.646
C9 1.317 0.369 1.944
C10 0.938 1.374 2.827
C11 0.909 2.701 2.407
C12 1.263 3.024 1.102
C13 1.642 2.026 0.209
H14 -2.460 -3.099 -2.941
H15 -3.797 -1.910 -2.953
H16 -0.605 -2.440 -2.155
H17 -0.651 -0.032 -0.173
H18 1.559 -1.749 -1.491
H19 1.348 -0.668 2.249
H20 0.667 1.119 3.841
H21 0.650 3.384 3.013
H22 1.246 4.054 0.775
H23 1.922 2.254 -0.808

Forces:
Cl1 0.004 0.000 -0.001
C2 0.007 -0.014 0.001
N3 0.014 -0.003 -0.009
C4 -0.021 0.007 0.004
C5 0.050 -0.028 -0.021
C6 -0.028 -0.012 0.001
O7 -0.007 0.004 0.010
C8 0.007 0.026 -0.006
C9 -0.008 -0.037 0.049
C10 0.040 -0.037 -0.136
C11 1.799 -4.766 -4.192
C12 0.036 -0.119 -0.065
C13 -0.013 0.032 0.018
H14 -0.002 0.006 0.004
H15 -0.013 0.010 0.000
H16 0.003 0.000 -0.001
H17 -0.011 0.020 0.015
H18 -0.001 0.011 0.005
H19 0.001 0.003 -0.012
H20 -0.004 0.006 0.014
H21 -1.855 4.899 4.337
H22 -0.006 0.002 0.006
H23 0.005 -0.007 -0.020

# COC(=O)CSCC(C)=O

Positions:
C1 -0.784 0.155 3.322
O2 -0.885 1.097 2.247
C3 -0.774 0.564 1.027
O4 -0.630 -0.619 0.823
C5 -0.805 1.602 -0.055
S6 0.875 1.951 -0.636
C7 1.386 0.315 -1.180
C8 0.433 -0.390 -2.134
C9 0.605 -1.882 -2.203
O10 -0.404 0.202 -2.775
H11 -1.550 -0.610 3.227
H12 0.194 -0.317 3.312
H13 -0.924 0.732 4.227
H14 -1.405 1.251 -0.890
H15 -1.224 2.641 0.362
H16 2.330 0.471 -1.708
H17 1.589 -0.337 -0.332
H18 0.043 -2.282 -3.041
H19 0.231 -2.301 -1.269
H20 1.658 -2.149 -2.287

Forces:
C1 -0.004 -0.003 -0.027
O2 -0.006 -0.004 0.016
C3 -0.028 0.125 0.101
O4 0.001 -0.019 -0.047
C5 -0.831 2.166 0.833
S6 -0.044 0.044 0.025
C7 -0.009 0.009 -0.011
C8 -0.026 0.012 -0.029
C9 0.037 0.012 -0.006
O10 0.021 -0.012 0.023
H11 -0.007 0.002 0.003
H12 0.020 -0.015 0.007
H13 -0.003 0.007 0.014
H14 -0.041 0.071 0.021
H15 0.944 -2.366 -0.947
H16 0.004 0.000 0.001
H17 0.001 -0.014 0.014
H18 -0.005 -0.001 -0.002
H19 -0.009 -0.015 0.013
H20 -0.016 0.001 -0.001

# CC(=O)[C@@H](O)CBr

Positions:
C1 1.623 -0.002 -0.755
C2 0.335 -0.746 -0.569
O3 0.236 -1.944 -0.717
C4 -0.910 0.049 -0.189
O5 -1.998 -0.804 -0.014
C6 -0.695 0.916 1.038
Br7 -0.031 -0.113 2.545
H8 2.356 -0.651 -1.222
H9 1.993 0.313 0.222
H10 1.471 0.893 -1.359
H11 -1.109 0.740 -1.021
H12 -1.658 -1.697 -0.172
H13 0.029 1.704 0.856
H14 -1.736 1.383 1.387

Forces:
C1 -0.013 0.030 0.012
C2 0.036 -0.055 -0.010
O3 0.001 0.038 0.009
C4 -0.133 0.041 0.058
O5 0.031 -0.020 -0.009
C6 -2.215 0.959 0.772
Br7 -0.023 0.014 -0.018
H8 0.003 -0.005 -0.009
H9 0.001 -0.007 -0.009
H10 0.003 -0.012 0.009
H11 0.007 0.003 0.003
H12 -0.010 0.009 -0.001
H13 -0.060 0.046 0.036
H14 2.373 -1.039 -0.840

# C=CC/C(=C/O)C1CC1

Positions:
C1 -0.988 1.737 -2.250
C2 0.072 0.965 -2.018
C3 -0.001 -0.434 -1.480
C4 0.625 -0.539 -0.114
C5 1.719 -1.284 0.077
O6 2.405 -1.410 1.244
C7 0.028 0.262 0.990
C8 -1.407 0.036 1.371
C9 -0.318 -0.388 2.314
H10 -0.882 2.745 -2.624
H11 -1.992 1.374 -2.070
H12 1.068 1.357 -2.196
H13 0.512 -1.117 -2.160
H14 -0.924 -0.703 -1.444
H15 2.164 -1.872 -0.714
H16 1.955 -0.872 1.903
H17 0.353 1.294 1.051
H18 -1.937 -0.748 0.851
H19 -2.002 0.896 1.635
H20 -0.179 0.187 3.217
H21 -0.144 -1.451 2.411

Forces:
C1 -0.025 0.005 0.009
C2 0.196 0.048 -0.033
C3 5.598 1.654 -0.260
C4 0.137 -0.011 0.037
C5 -0.015 0.018 -0.006
O6 0.004 0.002 0.023
C7 0.035 0.026 -0.013
C8 -0.051 -0.005 -0.012
C9 0.006 -0.041 -0.009
H10 -0.009 -0.023 0.004
H11 -0.006 0.008 -0.003
H12 -0.027 0.014 0.000
H13 0.103 0.025 -0.012
H14 -5.951 -1.729 0.265
H15 0.001 -0.001 -0.004
H16 0.004 -0.008 0.001
H17 -0.011 -0.020 -0.004
H18 0.011 0.008 0.010
H19 0.005 -0.006 -0.002
H20 -0.002 0.008 0.013
H21 -0.003 0.027 -0.002

# N[C@@H](Cl)CCCl

Positions:
N1 -1.040 1.457 0.987
C2 -0.223 0.324 0.775
Cl3 -0.939 -1.221 1.498
C4 0.012 0.092 -0.702
C5 0.933 -1.061 -1.028
Cl6 2.573 -0.786 -0.367
H7 -1.946 1.353 0.550
H8 -1.177 1.645 1.970
H9 0.714 0.434 1.312
H10 -0.952 -0.094 -1.184
H11 0.500 1.203 -1.192
H12 1.049 -1.169 -2.101
H13 0.577 -1.993 -0.601

Forces:
N1 -0.038 0.020 0.080
C2 0.143 0.228 -0.098
Cl3 -0.006 -0.013 -0.047
C4 1.255 2.782 -1.257
C5 0.090 0.215 -0.066
Cl6 0.001 -0.026 0.005
H7 0.009 0.007 -0.007
H8 -0.002 -0.021 -0.026
H9 -0.011 -0.003 -0.002
H10 0.065 0.150 -0.079
H11 -1.475 -3.340 1.480
H12 -0.006 -0.006 -0.004
H13 -0.027 0.008 0.024